Calculated positions (Å), a relaxed molecule. Atoms in no particular order

atom x y z
C1 0.578 -1.599 -0.138
H2 -1.523 -2.131 -2.883
C3 0.502 0.891 -0.073
H4 -1.151 2.721 -2.086
C5 -0.558 -1.934 -2.430
H6 -0.422 4.225 0.305
N7 -1.032 4.012 -0.473
C8 0.415 -1.938 3.103
H9 0.734 -2.474 0.495
H10 -0.473 -2.090 2.506
H11 1.479 1.140 -0.475
H12 0.516 3.002 -1.585
O13 -1.761 -1.899 -0.374
H14 -1.063 4.832 -1.062
H15 0.150 -2.724 -2.684
C16 -0.690 -1.825 -0.937
C17 -0.506 2.867 -1.216
H18 -0.525 -0.400 1.269
H19 -0.147 -0.998 -2.814
H20 2.276 -0.986 3.398
H21 0.506 -2.489 4.024
O22 1.500 -0.298 1.687
H23 -1.527 1.397 0.066
C24 -0.559 1.646 -0.354
H25 1.447 -1.486 -0.786
C26 1.403 -1.103 2.773
C27 0.431 -0.357 0.745

Bonds of each atom but hydrogen, with their lengths:
C1: H9 1.091, C16 1.516, H25 1.090, C27 1.531
C3: H11 1.085, C24 1.332, C27 1.494
C5: H2 1.084, H15 1.091, C16 1.503, H19 1.092
N7: H6 1.011, H14 1.010, C17 1.463
C8: H10 1.081, H21 1.077, C26 1.335
O13: C16 1.212
C16: C1 1.516, C5 1.503, O13 1.212
C17: H4 1.093, N7 1.463, H12 1.095, C24 1.496
O22: C26 1.355, C27 1.426
C24: C3 1.332, C17 1.496, H23 1.084
C26: C8 1.335, H20 1.080, O22 1.355
C27: C1 1.531, C3 1.494, H18 1.091, O22 1.426

Double bonds: C3=C24, C8=C26, O13=C16

C27 [C@@H]: H18, C3, C1 clockwise seen from O22
C3=C24 E: C27 and C17 on opposite sides

SMILES: C=CO[C@@H](/C=C/CN)CC(C)=O

Atoms in the order of the SMILES: C8, C26, O22, C27, C3, C24, C17, N7, C1, C16, C5, O13